Electron affinities of radicals, computed (isolated molecules, 298.15 K, from a machine-learned potential, ±1.8 kJ/mol)

| radical | anion | electron affinity (kJ/mol) |
| --- | --- | --- |
| S=C([N]Br)NCCl | S=C([N-]Br)NCCl | 334.4 |
| S=C([N]CCl)NBr | S=C([N-]CCl)NBr | 348.2 |